# Geometry (calculated, isolated molecules, Å, at the energy minimum)

15
C4H7BrO2Si
C -0.1440 -1.7344 -2.7904
H 0.4986 2.1159 3.5317
H 1.0982 -0.2394 1.7563
H -1.5957 -0.6568 -1.6843
Si -0.3835 1.6556 2.4426
H -0.9482 2.8162 1.7322
C 0.3998 -0.5750 -0.7407
H 0.8826 -2.0555 -2.8778
O 1.5682 -0.8660 -0.7167
C 0.6577 0.6271 1.2611
H -1.4717 0.8314 2.9965
H 1.4835 1.2014 0.8392
Br -1.2681 -2.3171 -4.1652
C -0.5712 -0.9825 -1.7798
O -0.2061 0.1792 0.1953
SMILES: O=C(/C=C/Br)OC[SiH3]